Reaction enthalpies from bond strengths, computed (gas phase, 298.15 K, bond dissociation enthalpies in kJ/mol, ±1.8 kJ/mol):

CCNCCO + F -> CCNCF + CO; broken C-C in CCNCCO 339.2, F-H in F 570.3; formed C-F in CCNCF 470.3, C-H in CO 401.6; ΔH 909.5 - 871.9 = 37.6 kJ/mol